## Calculated enthalpies of homolysis (gas phase, 298.15 K, from a machine-learned potential, ±0.5 kcal/mol)

### CNc1cnc(F)o1

bond	radicals formed	enthalpy of homolysis (kcal/mol)
C-N	methyl radical ([CH3]) + [NH]c1cnc(F)o1	61.4
C-N	C[NH] + Fc1nc[c]o1	110.0
C-F	CNc1cn[c]o1 + fluorine atom ([F])	130.6
C-H	[CH2]Nc1cnc(F)o1 + hydrogen atom ([H])	94.0
N-H	C[N]c1cnc(F)o1 + hydrogen atom ([H])	78.0
C-H	CNc1[c]nc(F)o1 + hydrogen atom ([H])	120.5

### C=CC(C(F)F)S(C)=O

bond	radicals formed	enthalpy of homolysis (kcal/mol)
C-C	vinyl radical ([CH]=C) + CS(=O)[CH]C(F)F	101.0
C-C	C=C[CH]S(C)=O + F[CH]F	78.2
C-F	C=CC([CH]F)S(C)=O + fluorine atom ([F])	118.3
C-S	C=C[CH]C(F)F + C[S]=O	39.0
C-S	C=CC([S]=O)C(F)F + methyl radical ([CH3])	55.0
C-H	[CH]=CC(C(F)F)S(C)=O + hydrogen atom ([H])	111.7
C-H	C=[C]C(C(F)F)S(C)=O + hydrogen atom ([H])	109.1
C-H	C=C[C](C(F)F)S(C)=O + hydrogen atom ([H])	87.7
C-H	C=CC([C](F)F)S(C)=O + hydrogen atom ([H])	101.0
C-H	[CH2]S(=O)C(C=C)C(F)F + hydrogen atom ([H])	101.6

### COc1nc(CN)cs1

bond	radicals formed	enthalpy of homolysis (kcal/mol)
C-O	methyl radical ([CH3]) + NCc1csc([O])n1	56.7
C-O	methoxy radical (C[O]) + NCc1cs[c]n1	104.1
C-C	COc1n[c]cs1 + [CH2]N	99.3
C-N	[CH2]c1csc(OC)n1 + amino radical ([NH2])	73.1
C-H	[CH2]Oc1nc(CN)cs1 + hydrogen atom ([H])	99.4
C-H	COc1nc([CH]N)cs1 + hydrogen atom ([H])	79.8
N-H	COc1nc(C[NH])cs1 + hydrogen atom ([H])	100.1
C-H	COc1nc(CN)[c]s1 + hydrogen atom ([H])	118.6

### COCPC

bond	radicals formed	enthalpy of homolysis (kcal/mol)
C-O	methyl radical ([CH3]) + CPC[O]	76.2
C-O	methoxy radical (C[O]) + [CH2]PC	79.1
C-P	[CH2]OC + C[PH]	67.1
C-P	COC[PH] + methyl radical ([CH3])	74.3
C-H	[CH2]OCPC + hydrogen atom ([H])	96.2
C-H	CO[CH]PC + hydrogen atom ([H])	91.3
P-H	COC[P]C + hydrogen atom ([H])	81.9
C-H	[CH2]PCOC + hydrogen atom ([H])	98.8

### CCCC(O)C(N)=O

bond	radicals formed	enthalpy of homolysis (kcal/mol)
C-C	methyl radical ([CH3]) + [CH2]CC(O)C(N)=O	89.0
C-C	ethyl radical ([CH2]C) + [CH2]C(O)C(N)=O	89.7
C-C	[CH2]CC + NC(=O)[CH]O	76.2
C-O	CCC[CH]C(N)=O + hydroxyl radical ([OH])	91.5
C-C	CCC[CH]O + N[C]=O	85.6
C-N	CCCC(O)[C]=O + amino radical ([NH2])	100.9
C-H	[CH2]CCC(O)C(N)=O + hydrogen atom ([H])	101.5
C-H	C[CH]CC(O)C(N)=O + hydrogen atom ([H])	98.9
C-H	CC[CH]C(O)C(N)=O + hydrogen atom ([H])	99.6
C-H	CCC[C](O)C(N)=O + hydrogen atom ([H])	83.6
O-H	CCCC([O])C(N)=O + hydrogen atom ([H])	106.0
N-H	CCCC(O)C([NH])=O + hydrogen atom ([H])	113.2

### CCc1cnncn1

bond	radicals formed	enthalpy of homolysis (kcal/mol)
C-C	methyl radical ([CH3]) + [CH2]c1cnncn1	79.6
C-C	ethyl radical ([CH2]C) + [c]1cnncn1	98.4
C-H	[CH2]Cc1cnncn1 + hydrogen atom ([H])	102.2
C-H	C[CH]c1cnncn1 + hydrogen atom ([H])	87.1
C-H	CCc1[c]nncn1 + hydrogen atom ([H])	108.2
C-H	CCc1cnn[c]n1 + hydrogen atom ([H])	109.8

### CC(Cl)c1cccs1

bond	radicals formed	enthalpy of homolysis (kcal/mol)
C-C	methyl radical ([CH3]) + Cl[CH]c1cccs1	75.1
C-Cl	C[CH]c1cccs1 + chlorine atom ([Cl])	68.8
C-C	C[CH]Cl + [c]1cccs1	104.5
C-H	[CH2]C(Cl)c1cccs1 + hydrogen atom ([H])	101.9
C-H	C[C](Cl)c1cccs1 + hydrogen atom ([H])	82.7
C-H	CC(Cl)c1[c]ccs1 + hydrogen atom ([H])	115.7
C-H	CC(Cl)c1c[c]cs1 + hydrogen atom ([H])	115.7
C-H	CC(Cl)c1cc[c]s1 + hydrogen atom ([H])	117.7

### O=P(O)(O)OC[SiH3]

bond	radicals formed	enthalpy of homolysis (kcal/mol)
O-P	O=[P](O)OC[SiH3] + hydroxyl radical ([OH])	123.4
O-P	O=[P](O)O + [O]C[SiH3]	105.2
C-O	[O]P(=O)(O)O + [CH2][SiH3]	85.9
C-Si	[CH2]OP(=O)(O)O + [SiH3]	82.2
O-H	[O]P(=O)(O)OC[SiH3] + hydrogen atom ([H])	114.4
C-H	O=P(O)(O)O[CH][SiH3] + hydrogen atom ([H])	94.4
Si-H	O=P(O)(O)OC[SiH2] + hydrogen atom ([H])	92.9